Computed conformers (gas phase, atoms numbered as in the SMILES, hydrogens last, from a machine-learned potential, ±0.1 kcal/mol):

CN(C=O)C[S@](C)=O:

conformer: shape | relative energy (kcal/mol)
1: C1-N2-C3-O4 179°; C1-N2-C5-S6 81°; N2-C5-S6-C7 57° | 0.00
2: C1-N2-C3-O4 179°; C1-N2-C5-S6 -83°; N2-C5-S6-C7 -180° | 1.41
3: C1-N2-C3-O4 180°; C1-N2-C5-S6 -80°; N2-C5-S6-C7 -83° | 1.94
4: C1-N2-C3-O4 0°; C1-N2-C5-S6 71°; N2-C5-S6-C7 53° | 2.83
5: C1-N2-C3-O4 5°; C1-N2-C5-S6 79°; N2-C5-S6-C7 178° | 3.00

CN(C=O)C[SiH3]:

1: C1-N2-C3-O4 -179°; C1-N2-C5-Si6 86° | 0.00
2: C1-N2-C3-O4 3°; C1-N2-C5-Si6 -75° | 1.15

CN(C=O)Cc1ccc(C#N)cc1:

1: C1-N2-C3-O4 173°; C1-N2-C5-C6 -74°; N2-C5-C6-C7 -65° | 0.00
2: C1-N2-C3-O4 0°; C1-N2-C5-C6 -68°; N2-C5-C6-C7 -38° | 0.94